## Conformers (computed, isolated molecules, atoms numbered as in the SMILES, hydrogens last, ±0.1 kcal/mol)

### CO[C@@](O)(CN)CC(=O)O

conformer,shape,relative energy (kcal/mol)
1,C1-O2-C3-O4 42°; O2-C3-O4-H14 83°; O2-C3-C5-N6 -72°; C3-C5-N6-H17 80°; O2-C3-C7-C8 -59°; hydrogen bond O4-H···N6 2.03 Å; hydrogen bond O10-H···O2 1.78 Å,0.00
2,C1-O2-C3-O4 -55°; O2-C3-O4-H14 -71°; O2-C3-C5-N6 50°; C3-C5-N6-H17 75°; O2-C3-C7-C8 60°; hydrogen bond O4-H···O9 1.94 Å,0.20

### CO[C@@](O)(CN)CCN

conformer,shape,relative energy (kcal/mol)
1,C1-O2-C3-O4 -55°; O2-C3-O4-H13 -79°; O2-C3-C5-N6 50°; C3-C5-N6-H16 -43°; O2-C3-C7-C8 58°; hydrogen bond O4-H···N9 1.90 Å,0.00
2,C1-O2-C3-O4 57°; O2-C3-O4-H13 77°; O2-C3-C5-N6 -67°; C3-C5-N6-H16 73°; O2-C3-C7-C8 -174°; hydrogen bond O4-H···N6 2.10 Å,1.79
3,C1-O2-C3-O4 -55°; O2-C3-O4-H13 -63°; O2-C3-C5-N6 58°; C3-C5-N6-H16 -59°; O2-C3-C7-C8 94°; hydrogen bond O4-H···N9 1.94 Å,2.35
4,C1-O2-C3-O4 -177°; O2-C3-O4-H13 -77°; O2-C3-C5-N6 -57°; C3-C5-N6-H16 -57°; O2-C3-C7-C8 51°; hydrogen bond O4-H···N9 1.92 Å,2.87
5,C1-O2-C3-O4 67°; O2-C3-O4-H13 57°; O2-C3-C5-N6 65°; C3-C5-N6-H16 178°; O2-C3-C7-C8 -170°; hydrogen bond N9-H···O4 2.26 Å,4.67

### CO[C@@](O)(CN)CN(C)C

conformer,shape,relative energy (kcal/mol)
1,C1-O2-C3-O4 -52°; O2-C3-O4-H14 -90°; O2-C3-C5-N6 180°; C3-C5-N6-H17 61°; O2-C3-C7-N8 83°; hydrogen bond O4-H···N8 1.97 Å,0.00
2,C1-O2-C3-O4 56°; O2-C3-O4-H14 152°; O2-C3-C5-N6 -175°; C3-C5-N6-H17 -84°; O2-C3-C7-N8 -76°; hydrogen bond O4-H···N6 2.22 Å,2.84
3,C1-O2-C3-O4 -61°; O2-C3-O4-H14 104°; O2-C3-C5-N6 -93°; C3-C5-N6-H17 93°; O2-C3-C7-N8 -179°; hydrogen bond O4-H···N6 1.94 Å,3.03
4,C1-O2-C3-O4 -176°; O2-C3-O4-H14 -85°; O2-C3-C5-N6 -55°; C3-C5-N6-H17 56°; O2-C3-C7-N8 72°; hydrogen bond O4-H···N8 2.07 Å,3.52
5,C1-O2-C3-O4 57°; O2-C3-O4-H14 62°; O2-C3-C5-N6 51°; C3-C5-N6-H17 58°; O2-C3-C7-N8 -70°,3.74

### CO[C@@](O)(CN)CO

conformer,shape,relative energy (kcal/mol)
1,C1-O2-C3-O4 53°; O2-C3-O4-H12 84°; O2-C3-C5-N6 -73°; C3-C5-N6-H15 -164°; O2-C3-C7-O8 179°; hydrogen bond O4-H···N6 2.04 Å,0.00
2,C1-O2-C3-O4 70°; O2-C3-O4-H12 58°; O2-C3-C5-N6 61°; C3-C5-N6-H15 -68°; O2-C3-C7-O8 -49°; hydrogen bond O8-H···N6 2.00 Å,1.45
3,C1-O2-C3-O4 -56°; O2-C3-O4-H12 -77°; O2-C3-C5-N6 50°; C3-C5-N6-H15 -45°; O2-C3-C7-O8 64°; hydrogen bond O4-H···O8 2.21 Å,2.30
4,C1-O2-C3-O4 -64°; O2-C3-O4-H12 105°; O2-C3-C5-N6 -93°; C3-C5-N6-H15 93°; O2-C3-C7-O8 -60°; hydrogen bond O4-H···N6 1.95 Å,3.08